## Computed isomers (isolated molecules, 298.15 K)

### C15H30N4O2 (±1.3 kJ/mol)

isomer	ΔH relative to the lowest isomer listed (kJ/mol)
C[C@H]1CC[C@H](N[C@@]2(CO)NC[C@H]3NCC[C@@H]3[C@H]2CN)[C@@H]1O	0.0
C[C@H]1CC[C@H](N[C@]2(CO)NC[C@H]3NCC[C@@H]3[C@H]2CN)[C@@H]1O	0.7
C[C@H]1CC[C@H](N[C@]2(CO)NC[C@H]3NCC[C@H]3[C@H]2CN)[C@@H]1O	2.2
C[C@H]1CC[C@H](N[C@@]2(CO)NC[C@@H]3NCC[C@H]3[C@H]2CN)[C@H]1O	36.9

### C14H18N4O2S (±1.3 kJ/mol)

isomer	ΔH relative to the lowest isomer listed (kJ/mol)
CCO[C@H]1Cc2ncccc2C[C@@H](S)[C@H]1Oc1ncn[nH]1	0.0
CCO[C@H]1Cc2ncccc2C[C@H](S)[C@H]1Oc1ncn[nH]1	0.5
CCO[C@H]1Cc2ncccc2C[C@@H](S)[C@@H]1Oc1ncn[nH]1	2.0
CCO[C@H]1Cc2ncccc2C[C@H](S)[C@@H]1Oc1ncn[nH]1	5.0

### C14H20N4O4S (±1.4 kJ/mol)

isomer	ΔH relative to the lowest isomer listed (kJ/mol)
C[C@]1(NS(=O)(=O)c2nccnn2)CC[C@H]2C[C@@H](C(=O)O)C[C@H]2C1	0.0
C[C@]1(NS(=O)(=O)c2nccnn2)CC[C@H]2C[C@@H](C(=O)O)C[C@@H]2C1	5.0
C[C@]1(NS(=O)(=O)c2nccnn2)CC[C@@H]2C[C@H](C(=O)O)C[C@@H]2C1	5.5
C[C@]1(NS(=O)(=O)c2nccnn2)CC[C@@H]2C[C@@H](C(=O)O)C[C@H]2C1	9.1

### C7H7NO4 (±0.9 kJ/mol)

isomer	ΔH relative to the lowest isomer listed (kJ/mol)
C#CC[C@H](O)/C=C/C(=O)[N+](=O)[O-]	0.0
C#CC[C@H](O)/C=C\C(=O)[N+](=O)[O-]	6.4

### C17H27F3 (±1.3 kJ/mol)

isomer	ΔH relative to the lowest isomer listed (kJ/mol)
FC(F)[C@]12CC[C@H]1CC[C@H]2CCC[C@@H]1CCC[C@@H](F)C1	0.0
FC(F)[C@]12CC[C@H]1CC[C@H]2CCC[C@@H]1CCC[C@H](F)C1	0.1
FC(F)[C@]12CC[C@H]1CC[C@@H]2CCC[C@@H]1CCC[C@H](F)C1	11.5

### C4H6N2OS (±1.5 kJ/mol)

isomer	ΔH relative to the lowest isomer listed (kJ/mol)
NCc1nc(O)cs1	0.0
COc1nc(N)cs1	21.0

### C7H16ClNOSi (±2 kJ/mol)

isomer	ΔH relative to the lowest isomer listed (kJ/mol)
C[Si](C)(C)CC[C@H](Cl)C(N)=O	0.0
C[Si](C)(C)CN(C=O)CCCl	70.2
C[Si](C)(C)CC(=N)OCCCl	76.0
C[Si](C)(C)COC(=N)CCCl	105.0
CO/C(C[Si](C)(C)C)=N/CCl	107.2

### C9H9NO2 (±0.9 kJ/mol)

isomer	ΔH relative to the lowest isomer listed (kJ/mol)
CC(=O)O/C=C/c1ccncc1	0.0
CC(=O)O/C=C\c1ccncc1	0.1